**Electron affinities of radicals (calculated, gas phase, 298.15 K, ±0.02 eV)**

radical	anion	electron affinity (eV)
N#CCOC(=O)CC[NH]	N#CCOC(=O)CC[NH-]	1.352
N#C[CH]OC(=O)CCN	N#C[CH-]OC(=O)CCN	1.786
O=C1CC[C]1Br	O=C1CC[C-]1Br	2.152
N#CCOC(=O)[CH]CN	N#CCOC(=O)[CH-]CN	2.260
O=C1[CH]CC1Br	O=C1[CH-]CC1Br	2.365
[O]CCN=CC[N+](=O)[O-]	O=[N+]([O-])CC=NCC[O-]	2.592
C#CCNC(=O)[N]CO	C#CCNC(=O)[N-]CO	2.896
C#CCNC(=O)NC[O]	C#CCNC(=O)NC[O-]	2.960
C#CC[N]C(=O)NCO	C#CC[N-]C(=O)NCO	2.987
[C]#CCNC(=O)NCO	[C-]#CCNC(=O)NCO	3.648